One bond to hydrogen stretched or pressed: computed positions (Å) and forces (eV/Å, ±0.009); atoms in the order of the SMILES, hydrogens last

molecule                         bond    relaxed length (Å)  length (Å)  force on H, away from its neighbour (eV/Å)  energy above the relaxed shape (eV)
N#Cc1ccc(/C=N/C(=O)CO)cc1        C5–H16  1.081               1.190       -2.847                                      0.172
Cc1ccc(C(O)(O)CBr)cc1            C1–H13  1.091               1.004       3.645                                       0.145
C=C(C)[C@H]1C[C@@H]1/C=C/C(F)F   C3–H15  1.091               1.418       -4.396                                      0.976
O=C1[C@@H](C2CC2)CC[C@H]1C1CCC1  C6–H18  1.082               0.952       6.630                                       0.378
COOC(=O)Cc1ccc(Cl)cc1            C9–H20  1.081               1.404       -4.835                                      1.054
C[S@](=O)C[C@H](CC=O)Oc1ccccc1   C1–H16  1.089               1.307       -4.010                                      0.535

**N#Cc1ccc(/C=N/C(=O)CO)cc1**

atom  x (Å)   y (Å)   z (Å)   Fx (eV/Å)  Fy (eV/Å)  Fz (eV/Å)
N1    0.227   -0.491  -5.986  0.001      0.000      -0.026
C2    0.094   -0.420  -4.838  0.000      0.003      0.043
C3    -0.068  -0.332  -3.415  -0.019     0.000      0.012
C4    1.063   -0.290  -2.589  0.065      0.004      0.027
C5    0.907   -0.204  -1.219  2.109      0.078      1.578
C6    -0.375  -0.163  -0.661  0.114      0.007      0.062
C7    -0.566  -0.081  0.787   -0.019     -0.002     0.040
N8    0.417   -0.055  1.602   0.000      0.005      0.037
C9    0.074   -0.021  2.970   -0.063     -0.029     0.002
O10   -0.833  -0.656  3.461   0.056      0.034      -0.027
C11   0.986   0.834   3.807   0.018      -0.028     0.010
O12   0.549   0.899   5.133   0.024      0.014      -0.007
C13   -1.496  -0.203  -1.489  0.025      0.001      -0.033
C14   -1.349  -0.288  -2.866  0.009      -0.002     -0.010
H15   2.046   -0.323  -3.034  0.002      -0.001     0.001
H16   1.851   -0.166  -0.496  -2.278     -0.090     -1.706
H17   -1.597  -0.046  1.151   0.014      0.000      -0.010
H18   1.031   1.832   3.367   -0.007     0.017      -0.004
H19   1.991   0.405   3.734   -0.017     0.005      0.001
H20   -0.171  0.262   5.211   -0.016     -0.013     -0.003
H21   -2.485  -0.170  -1.053  -0.020     0.001      0.014
H22   -2.213  -0.321  -3.514  0.002      -0.001     -0.002

**Cc1ccc(C(O)(O)CBr)cc1**

atom  x (Å)   y (Å)   z (Å)   Fx (eV/Å)  Fy (eV/Å)  Fz (eV/Å)
C1    3.431   0.329   1.459   -0.318     1.744      -2.919
C2    2.035   0.179   0.927   -0.059     0.032      -0.086
C3    1.052   1.126   1.212   -0.019     -0.012     -0.008
C4    -0.248  0.981   0.740   0.040      -0.012     0.009
C5    -0.591  -0.129  -0.027  -0.025     0.005      -0.014
C6    -1.986  -0.286  -0.604  -0.006     -0.002     0.016
O7    -2.865  0.448   0.196   -0.008     -0.003     -0.008
O8    -2.372  -1.635  -0.678  -0.001     0.009      -0.031
C9    -1.960  0.227   -2.039  0.013      -0.027     -0.020
Br10  -3.737  0.267   -2.826  -0.001     -0.003     0.001
C11   0.384   -1.079  -0.323  0.006      -0.032     -0.015
C12   1.680   -0.924  0.150   0.015      0.021      0.031
H13   3.543   -0.187  2.313   0.389      -1.876     3.101
H14   3.662   1.371   1.668   -0.002     0.045      -0.064
H15   4.164   -0.050  0.747   -0.021     0.054      -0.047
H16   1.306   1.991   1.811   0.006      0.006      0.001
H17   -0.999  1.720   0.972   -0.013     0.011      0.005
H18   -3.716  0.451   -0.259  0.016      0.004      0.009
H19   -2.398  -1.968  0.224   -0.001     -0.003     0.024
H20   -1.355  -0.422  -2.664  -0.013     0.023      0.014
H21   -1.591  1.246   -2.064  -0.002     0.004      -0.001
H22   0.122   -1.943  -0.919  0.003      0.014      0.012
H23   2.428   -1.669  -0.088  0.001      -0.004     -0.008

**C=C(C)[C@H]1C[C@@H]1/C=C/C(F)F**

atom  x (Å)   y (Å)   z (Å)   Fx (eV/Å)  Fy (eV/Å)  Fz (eV/Å)
C1    0.389   -0.356  3.239   -0.047     0.005      0.127
C2    -0.129  0.318   2.212   -0.013     0.397      -0.192
C3    -1.333  1.202   2.356   0.916      3.169      -0.875
C4    0.425   0.244   0.836   0.008      -0.031     -0.026
C5    1.303   -0.874  0.372   -0.002     0.005      -0.016
C6    -0.114  -0.813  -0.123  0.006      -0.015     0.015
C7    -0.449  -0.437  -1.509  0.011      -0.001     0.007
C8    0.420   -0.234  -2.499  0.001      -0.001     -0.002
C9    -0.028  0.194   -3.845  0.028      0.022      -0.016
F10   0.536   1.392   -4.177  -0.019     -0.026     0.010
F11   0.390   -0.693  -4.792  -0.002     0.003      0.008
H12   -0.058  -0.298  4.223   0.026      0.015      -0.013
H13   1.269   -0.973  3.130   -0.022     -0.020     -0.021
H14   -2.134  0.866   1.696   0.065      0.310      -0.119
H15   -1.020  2.534   1.985   -0.997     -4.126     1.144
H16   -1.703  1.206   3.380   0.077      0.284      -0.053
H17   0.601   1.202   0.361   -0.009     0.017      0.019
H18   1.538   -1.661  1.071   0.003      -0.014     0.005
H19   2.096   -0.631  -0.318  -0.009     -0.001     0.017
H20   -0.799  -1.509  0.342   0.000      0.001      -0.010
H21   -1.505  -0.294  -1.716  -0.013     0.005      -0.007
H22   1.487   -0.371  -2.379  0.001      -0.004     -0.001
H23   -1.108  0.295   -3.930  -0.010     0.005      0.000

**O=C1[C@@H](C2CC2)CC[C@H]1C1CCC1**

atom  x (Å)   y (Å)   z (Å)   Fx (eV/Å)  Fy (eV/Å)  Fz (eV/Å)
O1    2.014   -0.889  0.510   0.028      0.013      0.018
C2    0.888   -1.040  0.096   -0.019     0.002      -0.041
C3    -0.229  -1.812  0.801   -0.014     0.002      0.005
C4    -0.456  -1.471  2.254   0.006      -0.016     0.101
C5    0.659   -1.172  3.213   -0.073     -0.042     0.015
C6    -0.260  -0.068  2.760   -2.486     -4.290     4.072
C7    -1.459  -1.568  -0.082  -0.009     -0.018     -0.030
C8    -0.892  -1.320  -1.486  0.021      -0.020     0.019
C9    0.375   -0.502  -1.231  -0.030     -0.012     0.017
C10   0.082   0.985   -1.076  0.040      0.012      -0.008
C11   1.260   1.960   -0.857  -0.034     0.013      0.016
C12   0.528   2.969   -1.769  -0.020     0.000      0.005
C13   -0.290  1.791   -2.343  -0.013     0.020      0.008
H14   0.067   -2.865  0.721   0.003      0.003      0.001
H15   -1.301  -1.997  2.679   0.003      -0.017     0.000
H16   0.551   -1.531  4.225   0.002      -0.011     -0.011
H17   1.661   -1.161  2.818   0.012      0.006      0.000
H18   0.105   0.572   2.157   2.567      4.436      -4.206
H19   -0.978  0.326   3.462   -0.024     -0.079     0.046
H20   -1.982  -0.679  0.275   -0.006     0.003      0.008
H21   -2.165  -2.397  -0.052  0.015      0.015      0.001
H22   -0.634  -2.272  -1.954  -0.003     0.006      -0.001
H23   -1.595  -0.808  -2.142  -0.010     0.005      -0.006
H24   1.142   -0.627  -1.996  0.008      0.002      -0.011
H25   -0.677  1.145   -0.306  -0.011     0.001      0.011
H26   2.166   1.578   -1.326  0.017      -0.014     -0.010
H27   1.494   2.258   0.163   0.004      -0.005     -0.002
H28   1.127   3.554   -2.463  0.003      0.004      -0.003
H29   -0.103  3.642   -1.190  0.010      -0.010     -0.007
H30   0.195   1.364   -3.221  0.007      -0.008     -0.007
H31   -1.344  1.952   -2.559  0.005      -0.001     -0.002

**COOC(=O)Cc1ccc(Cl)cc1**

atom  x (Å)   y (Å)   z (Å)   Fx (eV/Å)  Fy (eV/Å)  Fz (eV/Å)
C1    2.152   0.810   2.589   0.032      0.010      -0.028
O2    1.572   -0.361  3.144   -0.006     0.003      0.005
O3    0.959   -1.073  2.051   0.005      -0.004     0.004
C4    -0.323  -0.655  1.853   -0.001     0.035      0.010
O5    -0.867  0.218   2.461   0.007      -0.023     -0.011
C6    -0.905  -1.434  0.696   -0.009     -0.034     -0.003
C7    -0.792  -0.627  -0.574  -0.031     0.060      -0.028
C8    0.106   -0.996  -1.572  0.238      -0.169     -0.183
C9    0.224   -0.248  -2.737  2.722      -1.174     -2.979
C10   -0.562  0.883   -2.895  0.204      0.020      -0.367
Cl11  -0.424  1.823   -4.343  -0.023     0.011      0.023
C12   -1.460  1.275   -1.911  0.007      -0.058     0.082
C13   -1.569  0.517   -0.753  -0.042     0.030      0.019
H14   2.876   0.552   1.818   -0.017     0.001      0.020
H15   2.655   1.278   3.432   -0.007     -0.004     -0.002
H16   1.385   1.477   2.198   -0.001     -0.006     0.004
H17   -0.387  -2.384  0.589   -0.003     0.000      0.002
H18   -1.949  -1.622  0.940   0.016      0.006      -0.010
H19   0.719   -1.878  -1.442  -0.015     0.007      0.014
H20   1.125   -0.621  -3.747  -3.110     1.310      3.463
H21   -2.063  2.160   -2.053  0.022      -0.016     -0.018
H22   -2.259  0.819   0.024   0.012      -0.002     -0.015

**C[S@](=O)C[C@H](CC=O)Oc1ccccc1**

atom  x (Å)   y (Å)   z (Å)   Fx (eV/Å)  Fy (eV/Å)  Fz (eV/Å)
C1    -3.396  -1.221  -1.743  -0.924     3.118      1.239
S2    -1.634  -1.204  -2.080  0.000      0.193      0.060
O3    -1.256  -2.591  -2.454  -0.071     -0.025     0.022
C4    -1.119  -0.953  -0.368  0.011      0.004      0.012
C5    0.403   -0.979  -0.250  -0.019     0.004      -0.009
C6    0.950   -2.387  -0.189  0.023      0.019      -0.003
C7    2.442   -2.438  -0.372  -0.007     -0.026     0.015
O8    3.109   -1.513  -0.764  0.004      0.017      -0.009
O9    0.794   -0.354  0.967   0.008      0.003      0.002
C10   0.786   1.010   1.030   -0.009     -0.008     0.001
C11   1.133   1.549   2.269   -0.008     0.063      -0.017
C12   1.162   2.923   2.444   -0.006     -0.054     -0.033
C13   0.842   3.777   1.390   0.001      -0.018     0.006
C14   0.499   3.235   0.161   0.003      -0.006     0.003
C15   0.466   1.853   -0.031  0.012      0.019      0.023
H16   -3.762  -0.058  -1.273  1.110      -3.568     -1.455
H17   -3.893  -1.415  -2.691  -0.073     0.170      0.039
H18   -3.611  -2.019  -1.036  -0.061     0.120      0.104
H19   -1.504  0.023   -0.067  0.007      -0.018     -0.012
H20   -1.574  -1.732  0.246   0.000      0.007      -0.005
H21   0.868   -0.460  -1.092  0.003      -0.007     0.006
H22   0.687   -2.849  0.765   0.003      -0.001     0.001
H23   0.493   -2.993  -0.977  -0.006     -0.011     -0.002
H24   2.913   -3.411  -0.146  -0.002     0.003      -0.004
H25   1.382   0.874   3.074   0.002      -0.018     0.018
H26   1.437   3.329   3.406   0.003      0.011      0.023
H27   0.864   4.848   1.528   0.002      0.008      -0.002
H28   0.254   3.883   -0.668  -0.001     0.003      -0.005
H29   0.203   1.465   -1.003  -0.007     -0.004     -0.016